## Computed bond dissociation enthalpies (gas phase, 298.15 K, ±0.6 kcal/mol)

### CN(C)c1ccc(S(C)(=O)=O)cn1

bond: radicals formed | bond dissociation enthalpy (kcal/mol)
C-N: methyl radical, [CH3] + C[N]c1ccc(S(C)(=O)=O)cn1 | 77.1
C-N: C[N]C + CS(=O)(=O)c1cc[c]nc1 | 99.4
C-S: CN(C)c1cc[c]cn1 + C[S](=O)=O | 86.1
C-S: CN(C)c1ccc([S](=O)=O)cn1 + methyl radical, [CH3] | 71.6
C-H: [CH2]N(C)c1ccc(S(C)(=O)=O)cn1 + hydrogen atom, [H] | 91.0
C-H: CN(C)c1[c]cc(S(C)(=O)=O)cn1 + hydrogen atom, [H] | 111.6
C-H: CN(C)c1c[c]c(S(C)(=O)=O)cn1 + hydrogen atom, [H] | 113.6
C-H: [CH2]S(=O)(=O)c1ccc(N(C)C)nc1 + hydrogen atom, [H] | 103.8
C-H: CN(C)c1ccc(S(C)(=O)=O)[c]n1 + hydrogen atom, [H] | 107.8

### CN(C)c1ccc(S(C)(=O)=O)nc1

C-N: methyl radical, [CH3] + C[N]c1ccc(S(C)(=O)=O)nc1 | 72.2
C-N: C[N]C + CS(=O)(=O)c1cc[c]cn1 | 97.4
C-S: CN(C)c1cc[c]nc1 + C[S](=O)=O | 79.5
C-S: CN(C)c1ccc([S](=O)=O)nc1 + methyl radical, [CH3] | 72.5
C-H: [CH2]N(C)c1ccc(S(C)(=O)=O)nc1 + hydrogen atom, [H] | 90.7
C-H: CN(C)c1[c]cc(S(C)(=O)=O)nc1 + hydrogen atom, [H] | 111.3
C-H: CN(C)c1c[c]c(S(C)(=O)=O)nc1 + hydrogen atom, [H] | 115.1
C-H: [CH2]S(=O)(=O)c1ccc(N(C)C)cn1 + hydrogen atom, [H] | 104.6
C-H: CN(C)c1[c]nc(S(C)(=O)=O)cc1 + hydrogen atom, [H] | 105.6

### CN(C)c1ccc([N+](=O)[O-])cn1

C-N: methyl radical, [CH3] + C[N]c1ccc([N+](=O)[O-])cn1 | 77.2
C-N: C[N]C + O=[N+]([O-])c1cc[c]nc1 | 100.2
C-H: [CH2]N(C)c1ccc([N+](=O)[O-])cn1 + hydrogen atom, [H] | 90.9
C-H: CN(C)c1[c]cc([N+](=O)[O-])cn1 + hydrogen atom, [H] | 111.8
C-H: CN(C)c1c[c]c([N+](=O)[O-])cn1 + hydrogen atom, [H] | 114.9
C-H: CN(C)c1ccc([N+](=O)[O-])[c]n1 + hydrogen atom, [H] | 108.5
C-N: CN(C)c1cc[c]cn1 + O=[N+][O-] | 76.4

### CN(C)c1ccc([N+](=O)[O-])nc1

C-N: methyl radical, [CH3] + C[N]c1ccc([N+](=O)[O-])nc1 | 72.8
C-N: C[N]C + O=[N+]([O-])c1cc[c]cn1 | 98.3
C-H: [CH2]N(C)c1ccc([N+](=O)[O-])nc1 + hydrogen atom, [H] | 90.6
C-H: CN(C)c1[c]cc([N+](=O)[O-])nc1 + hydrogen atom, [H] | 111.9
C-H: CN(C)c1c[c]c([N+](=O)[O-])nc1 + hydrogen atom, [H] | 114.6
C-H: CN(C)c1[c]nc([N+](=O)[O-])cc1 + hydrogen atom, [H] | 105.8
C-N: CN(C)c1cc[c]nc1 + O=[N+][O-] | 69.7

### COC(=O)c1ccc(Br)cn1

C-O: methyl radical, [CH3] + [O]C(=O)c1ccc(Br)cn1 | 88.1
C-O: methoxy radical, C[O] + O=[C]c1ccc(Br)cn1 | 100.9
C-C: CO[C]=O + Brc1cc[c]nc1 | 100.9
C-Br: COC(=O)c1cc[c]cn1 + bromine atom, [Br] | 81.9
C-H: [CH2]OC(=O)c1ccc(Br)cn1 + hydrogen atom, [H] | 99.2
C-H: COC(=O)c1[c]cc(Br)cn1 + hydrogen atom, [H] | 114.8
C-H: COC(=O)c1c[c]c(Br)cn1 + hydrogen atom, [H] | 113.8
C-H: COC(=O)c1ccc(Br)[c]n1 + hydrogen atom, [H] | 108.6

### COC(=O)c1ccc(Br)nc1

C-O: methyl radical, [CH3] + [O]C(=O)c1ccc(Br)nc1 | 89.3
C-O: methoxy radical, C[O] + O=[C]c1ccc(Br)nc1 | 101.5
C-C: CO[C]=O + Brc1cc[c]cn1 | 108.4
C-Br: COC(=O)c1cc[c]nc1 + bromine atom, [Br] | 77.6
C-H: [CH2]OC(=O)c1ccc(Br)nc1 + hydrogen atom, [H] | 99.5
C-H: COC(=O)c1[c]cc(Br)nc1 + hydrogen atom, [H] | 113.8
C-H: COC(=O)c1c[c]c(Br)nc1 + hydrogen atom, [H] | 114.6
C-H: COC(=O)c1[c]nc(Br)cc1 + hydrogen atom, [H] | 109.2

### COC(=O)c1ccc(C(=O)O)cn1

C-O: methyl radical, [CH3] + [O]C(=O)c1ccc(C(=O)O)cn1 | 88.2
C-O: methoxy radical, C[O] + O=[C]c1ccc(C(=O)O)cn1 | 101.0
C-C: CO[C]=O + O=C(O)c1cc[c]nc1 | 99.8
C-C: COC(=O)c1cc[c]cn1 + O=[C]O | 106.2
C-O: COC(=O)c1ccc([C]=O)cn1 + hydroxyl radical, [OH] | 110.1
C-H: [CH2]OC(=O)c1ccc(C(=O)O)cn1 + hydrogen atom, [H] | 99.2
C-H: COC(=O)c1[c]cc(C(=O)O)cn1 + hydrogen atom, [H] | 115.3
C-H: COC(=O)c1c[c]c(C(=O)O)cn1 + hydrogen atom, [H] | 113.8
O-H: COC(=O)c1ccc(C([O])=O)cn1 + hydrogen atom, [H] | 110.7
C-H: COC(=O)c1ccc(C(=O)O)[c]n1 + hydrogen atom, [H] | 108.5

### COC(=O)c1ccc(C(=O)O)nc1

C-O: methyl radical, [CH3] + [O]C(=O)c1ccc(C(=O)O)nc1 | 89.9
C-O: methoxy radical, C[O] + O=[C]c1ccc(C(=O)O)nc1 | 102.1
C-C: CO[C]=O + O=C(O)c1cc[c]cn1 | 107.8
C-C: COC(=O)c1cc[c]nc1 + O=[C]O | 102.1
C-O: COC(=O)c1ccc([C]=O)nc1 + hydroxyl radical, [OH] | 113.0
C-H: [CH2]OC(=O)c1ccc(C(=O)O)nc1 + hydrogen atom, [H] | 99.8
C-H: COC(=O)c1[c]cc(C(=O)O)nc1 + hydrogen atom, [H] | 114.0
C-H: COC(=O)c1c[c]c(C(=O)O)nc1 + hydrogen atom, [H] | 116.2
O-H: COC(=O)c1ccc(C([O])=O)nc1 + hydrogen atom, [H] | 113.0
C-H: COC(=O)c1[c]nc(C(=O)O)cc1 + hydrogen atom, [H] | 110.1